## Computed effects of one substituent (gas phase, 298.15 K, ±2 kJ/mol)

### Bond dissociation enthalpy

substituent     molecule            product                    bond dissociation enthalpy (kJ/mol)
phenyl          S=C(Br)Cc1ccccc1    S=[C]Br + [CH2]c1ccccc1    305
amino           NCC(=S)Br           [CH2]N + S=[C]Br           327
methylsulfonyl  CS(=O)(=O)CC(=S)Br  [CH2]S(C)(=O)=O + S=[C]Br  350
hydroxymethyl   OCCC(=S)Br          [CH2]CO + S=[C]Br          357
H               CC(=S)Br            [CH3] + S=[C]Br            359
benzyl          S=C(Br)CCc1ccccc1   S=[C]Br + [CH2]Cc1ccccc1   362

substituent     molecule              product                       bond dissociation enthalpy (kJ/mol)
acetoxy         COCC(O)COC(C)=O       [CH2]OC + CC(=O)OC[CH]O       336
bromo           COCC(O)CBr            [CH2]OC + O[CH]CBr            339
aminomethyl     COCC(O)CCN            [CH2]OC + NCC[CH]O            340
methylsulfonyl  COCC(O)CS(C)(=O)=O    [CH2]OC + CS(=O)(=O)C[CH]O    342
methylthio      COCC(O)CSC            [CH2]OC + CSC[CH]O            344
acetamido       COCC(O)CNC(C)=O       [CH2]OC + CC(=O)NC[CH]O       345
hydroxymethyl   COCC(O)CCO            [CH2]OC + O[CH]CCO            347
mercapto        COCC(O)CS             [CH2]OC + O[CH]CS             347
nitro           COCC(O)C[N+](=O)[O-]  [CH2]OC + O=[N+]([O-])C[CH]O  348
carbamoyl       COCC(O)CC(N)=O        [CH2]OC + NC(=O)C[CH]O        348
chloro          COCC(O)CCl            [CH2]OC + O[CH]CCl            349
methoxy         COCC(O)COC            [CH2]OC + COC[CH]O            349
formyl          COCC(O)CC=O           [CH2]OC + O=CC[CH]O           351
carboxy         COCC(O)CC(=O)O        [CH2]OC + O=C(O)C[CH]O        351
fluoro          COCC(O)CF             [CH2]OC + O[CH]CF             351
cyclopropyl     COCC(O)CC1CC1         [CH2]OC + O[CH]CC1CC1         354
hydroxy         COCC(O)CO             [CH2]OC + O[CH]CO             354
phenyl          COCC(O)Cc1ccccc1      [CH2]OC + O[CH]Cc1ccccc1      355
isopropyl       COCC(O)CC(C)C         [CH2]OC + CC(C)C[CH]O         357
benzyl          COCC(O)CCc1ccccc1     [CH2]OC + O[CH]CCc1ccccc1     357

### Hydrogenation of the C=O bond with [H][H]

substituent     molecule              product              reaction enthalpy (kJ/mol)
carbamoyl       COC(O)C(=O)CC(N)=O    COC(O)C(O)CC(N)=O    -86
hydroxy         COC(O)C(=O)CO         COC(O)C(O)CO         -85
H               COC(O)C(C)=O          COC(O)C(C)O          -74
2-thienyl       COC(O)C(=O)Cc1cccs1   COC(O)C(O)Cc1cccs1   -73
isopropyl       COC(O)C(=O)CC(C)C     COC(O)C(O)CC(C)C     -70
tert-butyl      COC(O)C(=O)CC(C)(C)C  COC(O)C(O)CC(C)(C)C  -65
dihydroxyboryl  COC(O)C(=O)CB(O)O     COC(O)C(O)CB(O)O     -62